# Reaction enthalpies from bond strengths (computed, isolated molecules, 298.15 K, bond dissociation enthalpies in kJ/mol, ±2 kJ/mol)

[N-]=[N+]=NC(=O)CCO + hydrogen fluoride, F -> OCCF + [N-]=[N+]=NC=O
Broken: C-C in [N-]=[N+]=NC(=O)CCO 386, F-H in hydrogen fluoride, F 570
Formed: C-F in OCCF 476, C-H in [N-]=[N+]=NC=O 397
ΔH = 956 - 873 = 83 kJ/mol

ClCCCc1ccc(Cl)cc1 + methane, C -> CCCCl + Cc1ccc(Cl)cc1
Broken: C-C in ClCCCc1ccc(Cl)cc1 326, C-H in methane, C 438
Formed: C-C in CCCCl 375, C-H in Cc1ccc(Cl)cc1 374
ΔH = 764 - 749 = 15 kJ/mol

CS(=O)C=NC(=O)CCCO + chloromethane, CCl -> CC(=O)N=CS(C)=O + OCCCCl
Broken: C-C in CS(=O)C=NC(=O)CCCO 304, C-Cl in chloromethane, CCl 350
Formed: C-C in CC(=O)N=CS(C)=O 286, C-Cl in OCCCCl 359
ΔH = 654 - 645 = 9 kJ/mol

CC(=O)Nc1cc(C#N)cc([N+](=O)[O-])c1 + methane, C -> nitromethane, C[N+](=O)[O-] + CC(=O)Nc1cccc(C#N)c1
Broken: N-C in CC(=O)Nc1cc(C#N)cc([N+](=O)[O-])c1 298, C-H in methane, C 438
Formed: N-C in nitromethane, C[N+](=O)[O-] 253, C-H in CC(=O)Nc1cccc(C#N)c1 474
ΔH = 736 - 727 = 9 kJ/mol